## Calculated conformers (isolated molecules, atoms numbered as in the SMILES, hydrogens last, from a machine-learned potential, ±0.1 kcal/mol)

### CS(=O)(=O)CC(=O)/C=C(/O)CF

conformer: shape | relative energy (kcal/mol)
1: C1-S2-C5-C6 -67°; S2-C5-C6-O7 84°; C5-C6-C8-C9 -179°; C8-C9-O10-H19 -179°; C8-C9-C11-F12 178° | 0.00
2: C1-S2-C5-C6 167°; S2-C5-C6-O7 -119°; C5-C6-C8-C9 -178°; C8-C9-O10-H19 -178°; C8-C9-C11-F12 178° | 2.07

### CS(=O)(=O)CC(=O)/C=C(\O)CF

1: C1-S2-C5-C6 -69°; S2-C5-C6-O7 81°; C5-C6-C8-C9 179°; C8-C9-O10-H19 0°; C8-C9-C11-F12 -3°; hydrogen bond O10-H···O7 1.66 Å | 0.00
2: C1-S2-C5-C6 67°; S2-C5-C6-O7 -85°; C5-C6-C8-C9 -180°; C8-C9-O10-H19 1°; C8-C9-C11-F12 2°; hydrogen bond O10-H···O7 1.66 Å | 0.00
3: C1-S2-C5-C6 63°; S2-C5-C6-O7 -95°; C5-C6-C8-C9 179°; C8-C9-O10-H19 2°; C8-C9-C11-F12 -122°; hydrogen bond O10-H···O7 1.69 Å | 2.17